## Deprotonation enthalpies of CC(C)(C)c1cccnc1CN (calculated, gas phase, 298.15 K, ±2 kJ/mol)

ion formed: atom, deprotonation enthalpy (kJ/mol)
CC(C)(C)c1cccnc1C[NH-]: N, 1623.7